Conformers (computed, isolated molecules, atoms numbered as in the SMILES, hydrogens last, from a machine-learned potential, ±0.4 kJ/mol)

**CC(=O)OCOC(=O)CC(F)(F)F**

{"conformer": "1", "shape": "C1-C2-O4-C5 -178°; C2-O4-C5-O6 81°; O4-C5-O6-C7 80°; C5-O6-C7-O8 2°; O6-C7-C9-C10 171°", "energy_above_the_lowest_kj_per_mol": 0.0}
{"conformer": "2", "shape": "C1-C2-O4-C5 -176°; C2-O4-C5-O6 80°; O4-C5-O6-C7 80°; C5-O6-C7-O8 7°; O6-C7-C9-C10 97°", "energy_above_the_lowest_kj_per_mol": 0.2}
{"conformer": "3", "shape": "C1-C2-O4-C5 179°; C2-O4-C5-O6 -80°; O4-C5-O6-C7 178°; C5-O6-C7-O8 4°; O6-C7-C9-C10 -164°", "energy_above_the_lowest_kj_per_mol": 3.4}
{"conformer": "4", "shape": "C1-C2-O4-C5 179°; C2-O4-C5-O6 -81°; O4-C5-O6-C7 177°; C5-O6-C7-O8 1°; O6-C7-C9-C10 -91°", "energy_above_the_lowest_kj_per_mol": 3.6}
{"conformer": "5", "shape": "C1-C2-O4-C5 176°; C2-O4-C5-O6 -173°; O4-C5-O6-C7 79°; C5-O6-C7-O8 3°; O6-C7-C9-C10 -180°", "energy_above_the_lowest_kj_per_mol": 4.1}

**CCc1ccc2c(C=O)c[nH]c2c1**

{"conformer": "1", "shape": "C1-C2-C3-C4 78°; C6-C7-C8-O9 0°", "energy_above_the_lowest_kj_per_mol": 0.0}
{"conformer": "2", "shape": "C1-C2-C3-C4 -180°; C6-C7-C8-O9 0°", "energy_above_the_lowest_kj_per_mol": 2.4}
{"conformer": "3", "shape": "C1-C2-C3-C4 -77°; C6-C7-C8-O9 -179°", "energy_above_the_lowest_kj_per_mol": 6.3}

**CC(=O)Oc1cccnc1O**

{"conformer": "1", "shape": "C1-C2-O4-C5 -174°; C2-O4-C5-C6 -112°; N9-C10-O11-H18 2°", "energy_above_the_lowest_kj_per_mol": 0.0}
{"conformer": "2", "shape": "C1-C2-O4-C5 -174°; C2-O4-C5-C6 131°; N9-C10-O11-H18 -144°; hydrogen bond O11-H···O3 1.82 Å", "energy_above_the_lowest_kj_per_mol": 12.9}
{"conformer": "3", "shape": "C1-C2-O4-C5 179°; C2-O4-C5-C6 53°; N9-C10-O11-H18 177°", "energy_above_the_lowest_kj_per_mol": 13.5}
{"conformer": "4", "shape": "C1-C2-O4-C5 -7°; C2-O4-C5-C6 111°; N9-C10-O11-H18 2°", "energy_above_the_lowest_kj_per_mol": 17.4}

18
CC(=O)Oc1cccnc1O conformer 1, 0.0 kJ/mol
C 2.4195 1.6271 -1.5436
C 1.6191 0.5283 -0.9206
O 2.0061 -0.5626 -0.6209
O 0.3251 0.9405 -0.7340
C -0.4925 0.0636 -0.0462
C -1.5280 -0.5796 -0.6795
C -2.3660 -1.4026 0.0746
C -2.1095 -1.5361 1.4254
N -1.1020 -0.9067 2.0495
C -0.3218 -0.1273 1.3302
O 0.6800 0.5265 1.9441
H 1.9517 1.9413 -2.4738
H 3.4283 1.2773 -1.7274
H 2.4337 2.4833 -0.8725
H -1.6714 -0.4358 -1.7406
H -3.1920 -1.9251 -0.3821
H -2.7279 -2.1659 2.0494
H 0.6477 0.2538 2.8682

18
CC(=O)Oc1cccnc1O conformer 2, 12.9 kJ/mol
C -0.8653 -0.6768 -3.0773
C -0.9096 -0.6535 -1.5829
O -1.6987 -1.2536 -0.8952
O 0.0568 0.1459 -1.0911
C 0.2929 0.2291 0.2840
C 1.6073 0.0912 0.6793
C 1.9350 0.3166 2.0099
C 0.9154 0.6921 2.8689
N -0.3602 0.8116 2.4949
C -0.6820 0.5774 1.2340
O -1.9790 0.7357 0.9178
H 0.0825 -1.0989 -3.4048
H -0.9249 0.3396 -3.4594
H -1.6896 -1.2720 -3.4515
H 2.3525 -0.1685 -0.0588
H 2.9501 0.2179 2.3622
H 1.1207 0.9056 3.9093
H -2.2039 0.0606 0.2607

18
CC(=O)Oc1cccnc1O conformer 3, 13.5 kJ/mol
C 2.7547 0.0967 1.7215
C 1.3404 -0.2384 1.3646
O 0.5891 -0.9244 1.9904
O 1.0016 0.3778 0.1837
C -0.2753 0.1747 -0.3305
C -1.4398 0.3745 0.3758
C -2.6455 0.1894 -0.2967
C -2.6076 -0.1793 -1.6303
N -1.4756 -0.3620 -2.3211
C -0.3389 -0.1871 -1.6817
O 0.7892 -0.3672 -2.3985
H 2.8395 1.1685 1.8898
H 3.4184 -0.1627 0.9000
H 3.0347 -0.4443 2.6175
H -1.4082 0.6547 1.4171
H -3.5889 0.3280 0.2086
H -3.5229 -0.3360 -2.1846
H 1.5352 -0.1630 -1.8257

18
CC(=O)Oc1cccnc1O conformer 4, 17.4 kJ/mol
C -1.2722 -0.2137 1.9455
C -1.7437 1.0238 1.2384
O -2.5428 1.7980 1.6684
O -1.2315 1.2578 -0.0186
C -0.2248 0.4665 -0.5207
C -0.4691 -0.3987 -1.5650
C 0.5948 -1.1156 -2.1115
C 1.8570 -0.9200 -1.5831
N 2.1055 -0.0757 -0.5713
C 1.0935 0.5981 -0.0637
O 1.3340 1.4453 0.9552
H -0.2201 -0.1148 2.2051
H -1.3837 -1.0906 1.3106
H -1.8614 -0.3268 2.8480
H -1.4774 -0.4953 -1.9416
H 0.4423 -1.8024 -2.9297
H 2.7141 -1.4485 -1.9759
H 2.2854 1.4125 1.1098

**C#C/C(=C/C=C)C(N)=O**

{"conformer": "1", "shape": "C3-C4-C5-C6 179°; C2-C3-C7-N8 2°; C3-C7-N8-H15 -2°", "energy_above_the_lowest_kj_per_mol": 0.0}
{"conformer": "2", "shape": "C3-C4-C5-C6 178°; C2-C3-C7-N8 128°; C3-C7-N8-H15 -171°", "energy_above_the_lowest_kj_per_mol": 18.4}

16
C#C/C(=C/C=C)C(N)=O conformer 1, 0.0 kJ/mol
C -0.3141 2.9251 1.0152
C -0.2357 1.7729 0.6585
C -0.1835 0.3999 0.2636
C 0.8002 0.0011 -0.5794
C 1.0414 -1.3203 -1.1176
C 2.0675 -1.5315 -1.9555
C -1.2375 -0.5242 0.8061
N -2.1679 0.0789 1.5848
O -1.2657 -1.7190 0.5685
H -0.3647 3.9425 1.3149
H 1.4956 0.7698 -0.8998
H 0.3776 -2.1188 -0.8285
H 2.2606 -2.5099 -2.3693
H 2.7338 -0.7279 -2.2420
H -2.1241 1.0582 1.7936
H -2.8835 -0.4968 1.9868

16
C#C/C(=C/C=C)C(N)=O conformer 2, 18.4 kJ/mol
C -0.6148 2.2266 2.5574
C -0.3233 1.5107 1.6299
C 0.0531 0.6577 0.5528
C -0.8746 -0.0305 -0.1496
C -0.6304 -0.8699 -1.3059
C -1.6165 -1.5437 -1.9140
C 1.5274 0.6427 0.2365
N 2.0931 -0.5959 0.1879
O 2.1498 1.6628 0.0345
H -0.8715 2.8629 3.3672
H -1.9093 0.0821 0.1534
H 0.3793 -0.9334 -1.6882
H -2.6347 -1.4927 -1.5520
H -1.4257 -2.1546 -2.7834
H 3.0940 -0.6370 0.1124
H 1.6043 -1.3876 0.5611

**CSc1ccccc1C(=O)c1ccccc1C**

{"conformer": "1", "shape": "C1-S2-C3-C4 99°; C7-C8-C9-O10 -76°; C8-C9-C11-C12 -19°", "energy_above_the_lowest_kj_per_mol": 0.0}
{"conformer": "2", "shape": "C1-S2-C3-C4 98°; C7-C8-C9-O10 -102°; C8-C9-C11-C12 17°", "energy_above_the_lowest_kj_per_mol": 0.9}
{"conformer": "3", "shape": "C1-S2-C3-C4 -130°; C7-C8-C9-O10 51°; C8-C9-C11-C12 22°", "energy_above_the_lowest_kj_per_mol": 1.8}
{"conformer": "4", "shape": "C1-S2-C3-C4 -99°; C7-C8-C9-O10 123°; C8-C9-C11-C12 136°", "energy_above_the_lowest_kj_per_mol": 4.0}
{"conformer": "5", "shape": "C1-S2-C3-C4 121°; C7-C8-C9-O10 -47°; C8-C9-C11-C12 146°", "energy_above_the_lowest_kj_per_mol": 4.7}

**OCc1ccsc1**

{"conformer": "1", "shape": "H8-O1-C2-C3 53°; O1-C2-C3-C4 58°", "energy_above_the_lowest_kj_per_mol": 0.0}
{"conformer": "2", "shape": "H8-O1-C2-C3 180°; O1-C2-C3-C4 180°", "energy_above_the_lowest_kj_per_mol": 4.1}
{"conformer": "3", "shape": "H8-O1-C2-C3 -173°; O1-C2-C3-C4 54°", "energy_above_the_lowest_kj_per_mol": 5.6}

13
OCc1ccsc1 conformer 1, 0.0 kJ/mol
O 0.2782 -2.0794 -1.1110
C -0.3689 -0.8291 -1.3093
C -0.1923 0.0966 -0.1466
C 1.0766 0.5210 0.3495
C 0.9676 1.3514 1.4256
S -0.6685 1.6281 1.8501
C -1.2233 0.6222 0.5826
H -0.0192 -2.4290 -0.2685
H 0.0872 -0.4104 -2.2048
H -1.4346 -0.9665 -1.5098
H 2.0180 0.2101 -0.0770
H 1.7583 1.8169 1.9889
H -2.2789 0.4680 0.4305

13
OCc1ccsc1 conformer 2, 4.1 kJ/mol
O -0.9955 -0.0552 -2.1506
C 0.1294 -0.4724 -1.3957
C -0.0226 0.0167 0.0087
C 0.9353 -0.2306 1.0352
C 0.5731 0.3158 2.2322
S -0.9271 1.1298 2.1224
C -1.0844 0.7447 0.4620
H -0.8845 -0.3675 -3.0491
H 0.2104 -1.5640 -1.3932
H 1.0534 -0.0708 -1.8233
H 1.8481 -0.7893 0.8884
H 1.1062 0.2786 3.1666
H -1.9417 1.0642 -0.1039

13
OCc1ccsc1 conformer 3, 5.6 kJ/mol
O 0.9869 1.3728 -1.4815
C 0.2837 0.1355 -1.4670
C 0.0164 -0.2374 -0.0467
C -0.6306 0.6218 0.8892
C -0.7810 0.0416 2.1143
S -0.1433 -1.5473 2.1452
C 0.3392 -1.4439 0.5073
H 1.0658 1.6597 -2.3927
H -0.6631 0.2361 -2.0060
H 0.8664 -0.6536 -1.9485
H -0.9502 1.6252 0.6553
H -1.2287 0.4618 2.9985
H 0.8385 -2.2722 0.0328